# Bond lengths and angles, calculated (isolated molecules, atoms numbered as in the SMILES, hydrogens last)

## CC(C)[C@@H]1C[C@@H](/C(=N/c2csnn2)NN)[C@H]2C[C@@H](O)O[C@@H]2S1

bond     length (Å)
C1-C2    1.525
C2-C3    1.525
C2-C4    1.535
C4-C5    1.530
C5-C6    1.540
C6-C7    1.511
C7=N8    1.299
N8-C9    1.378
C9:C10   1.383
C10:S11  1.675
S11:N12  1.669
N12:N13  1.292
C7-N14   1.356
N14-N15  1.404
C6-C16   1.533
C16-C17  1.528
C17-C18  1.534
C18-O19  1.404
C18-O20  1.418
O20-C21  1.418
C21-S22  1.799
S22-C4   1.831
N13:C9   1.377
C21-C16  1.518

angle      value (degrees)
C1-C2-C3   110.4
C1-C2-C4   111.3
C3-C2-C4   114.0
C2-C4-C5   112.1
C2-C4-S22  110.2
C5-C4-S22  112.0
C4-C5-C6   117.7
C5-C6-C7   113.6
C5-C6-C16  109.8
C7-C6-C16  112.3
C6-C7-N8   118.6
C6-C7-N14  117.3
N8-C7-N14  124.1
C7-N8-C9   123.3

## CC(C)[C@@H]1C[C@@H](C(=O)[C@@H](N)[C@@H]2CNCOC2)CC[C@H]2OCC[C@@H]2C1

bond     length (Å)
C1-C2    1.526
C2-C3    1.526
C2-C4    1.543
C4-C5    1.541
C5-C6    1.548
C6-C7    1.518
C7=O8    1.214
C7-C9    1.527
C9-N10   1.455
C9-C11   1.540
C11-C12  1.531
C12-N13  1.462
N13-C14  1.435
C14-O15  1.421
O15-C16  1.417
C6-C17   1.525
C17-C18  1.525
C18-C19  1.526
C19-O20  1.436
O20-C21  1.421
C21-C22  1.514
C22-C23  1.531
C23-C24  1.526
C24-C4   1.534
C16-C11  1.525
C23-C19  1.542

angle      value (degrees)
C1-C2-C3   110.3
C1-C2-C4   113.4
C3-C2-C4   111.9
C2-C4-C5   112.2
C2-C4-C24  110.0
C5-C4-C24  112.4
C4-C5-C6   115.6
C5-C6-C7   106.6
C5-C6-C17  116.2
C7-C6-C17  109.7
C6-C7-O8   122.1
C6-C7-C9   117.6
O8-C7-C9   120.3
C7-C9-N10  113.3

## CC(C)[C@@H]1C[C@@H](C(=O)[C@@H](N)[C@H]2CNCOC2)CC[C@@H]2OCC[C@@H]2C1

bond     length (Å)
C1-C2    1.525
C2-C3    1.524
C2-C4    1.544
C4-C5    1.539
C5-C6    1.545
C6-C7    1.513
C7=O8    1.215
C7-C9    1.536
C9-N10   1.462
C9-C11   1.545
C11-C12  1.527
C12-N13  1.457
N13-C14  1.443
C14-O15  1.406
O15-C16  1.419
C6-C17   1.522
C17-C18  1.534
C18-C19  1.508
C19-O20  1.421
O20-C21  1.416
C21-C22  1.529
C22-C23  1.551
C23-C24  1.534
C24-C4   1.544
C16-C11  1.527
C23-C19  1.547

angle      value (degrees)
C1-C2-C3   110.9
C1-C2-C4   112.7
C3-C2-C4   112.4
C2-C4-C5   109.7
C2-C4-C24  111.5
C5-C4-C24  113.6
C4-C5-C6   115.4
C5-C6-C7   106.7
C5-C6-C17  113.7
C7-C6-C17  111.2
C6-C7-O8   122.3
C6-C7-C9   117.9
O8-C7-C9   119.4
C7-C9-N10  111.1

## CC(C)[C@@H]1C[C@@H](C(=O)[C@@H](N)[C@H]2CNCOC2)CC[C@@H]2OCC[C@H]2C1

bond     length (Å)
C1-C2    1.526
C2-C3    1.526
C2-C4    1.545
C4-C5    1.529
C5-C6    1.545
C6-C7    1.516
C7=O8    1.213
C7-C9    1.531
C9-N10   1.458
C9-C11   1.533
C11-C12  1.531
C12-N13  1.459
N13-C14  1.436
C14-O15  1.417
O15-C16  1.416
C6-C17   1.533
C17-C18  1.529
C18-C19  1.523
C19-O20  1.435
O20-C21  1.421
C21-C22  1.514
C22-C23  1.530
C23-C24  1.530
C24-C4   1.530
C16-C11  1.526
C23-C19  1.541

angle      value (degrees)
C1-C2-C3   110.0
C1-C2-C4   113.8
C3-C2-C4   111.9
C2-C4-C5   109.6
C2-C4-C24  111.7
C5-C4-C24  114.9
C4-C5-C6   116.7
C5-C6-C7   105.3
C5-C6-C17  114.4
C7-C6-C17  112.4
C6-C7-O8   122.8
C6-C7-C9   117.7
O8-C7-C9   119.5
C7-C9-N10  112.6